Conformers (calculated, gas phase, atoms numbered as in the SMILES, hydrogens last, from a machine-learned potential, ±0.004 eV):

OCC[C@H]1CCNC[C@H]1N[C@H]1CNCCC[C@H]2COCN[C@@H]21:

conformer: shape | ΔE (eV)
- 1: H23-O1-C2-C3 -46°; O1-C2-C3-C4 79°; C2-C3-C4-C5 167°; C8-C9-N10-C11 -171°; C9-N10-C11-C12 46°; hydrogen bond O1-H···N10 1.76 Å; hydrogen bond N21-H···O1 2.18 Å | 0.000
- 2: H23-O1-C2-C3 -51°; O1-C2-C3-C4 180°; C2-C3-C4-C5 -174°; C8-C9-N10-C11 -103°; C9-N10-C11-C12 83°; hydrogen bond N10-H···N21 2.28 Å | 0.027
- 3: H23-O1-C2-C3 5°; O1-C2-C3-C4 -62°; C2-C3-C4-C5 -34°; C8-C9-N10-C11 9°; C9-N10-C11-C12 99°; hydrogen bond O1-H···N10 1.79 Å; hydrogen bond N10-H···N21 2.19 Å; hydrogen bond N13-H···O1 2.12 Å | 0.116
- 4: H23-O1-C2-C3 57°; O1-C2-C3-C4 170°; C2-C3-C4-C5 64°; C8-C9-N10-C11 -69°; C9-N10-C11-C12 104°; hydrogen bond N10-H···N21 2.26 Å | 0.171
- 5: H23-O1-C2-C3 173°; O1-C2-C3-C4 80°; C2-C3-C4-C5 179°; C8-C9-N10-C11 -68°; C9-N10-C11-C12 -45°; hydrogen bond N7-H···N21 2.24 Å | 0.188

OCC[C@H]1CCNC[C@H]1N[C@H]1CNCCC[C@@H]2COCN[C@H]21:

- 1: H23-O1-C2-C3 -55°; O1-C2-C3-C4 -177°; C2-C3-C4-C5 77°; C8-C9-N10-C11 -92°; C9-N10-C11-C12 86° | 0.000
- 2: H23-O1-C2-C3 -3°; O1-C2-C3-C4 74°; C2-C3-C4-C5 175°; C8-C9-N10-C11 -48°; C9-N10-C11-C12 172°; hydrogen bond O1-H···N10 1.85 Å; hydrogen bond N21-H···O1 2.12 Å | 0.186
- 3: H23-O1-C2-C3 -59°; O1-C2-C3-C4 -178°; C2-C3-C4-C5 73°; C8-C9-N10-C11 -54°; C9-N10-C11-C12 179° | 0.260
- 4: H23-O1-C2-C3 -17°; O1-C2-C3-C4 76°; C2-C3-C4-C5 175°; C8-C9-N10-C11 -56°; C9-N10-C11-C12 114°; hydrogen bond O1-H···N10 1.79 Å | 0.261
- 5: H23-O1-C2-C3 176°; O1-C2-C3-C4 177°; C2-C3-C4-C5 168°; C8-C9-N10-C11 -66°; C9-N10-C11-C12 169° | 0.294

OCC[C@H]1CCNC[C@H]1N[C@@H]1CNCCC[C@H]2COCN[C@@H]21:

- 1: H23-O1-C2-C3 -180°; O1-C2-C3-C4 -59°; C2-C3-C4-C5 175°; C8-C9-N10-C11 -55°; C9-N10-C11-C12 -61°; C3 on C4 equatorial; N10 on C9 axial; C16 on C17 equatorial; C11 on C22 equatorial | 0.000
- 2: H23-O1-C2-C3 -58°; O1-C2-C3-C4 176°; C2-C3-C4-C5 64°; C8-C9-N10-C11 -70°; C9-N10-C11-C12 -115°; C3 on C4 axial; N10 on C9 equatorial; C16 on C17 equatorial; C11 on C22 equatorial; hydrogen bond N10-H···N21 2.26 Å | 0.090
- 3: H23-O1-C2-C3 -68°; O1-C2-C3-C4 93°; C2-C3-C4-C5 170°; C8-C9-N10-C11 -167°; C9-N10-C11-C12 -141°; hydrogen bond O1-H···N21 2.01 Å | 0.172
- 4: H23-O1-C2-C3 67°; O1-C2-C3-C4 -60°; C2-C3-C4-C5 -178°; C8-C9-N10-C11 -70°; C9-N10-C11-C12 -111°; hydrogen bond N21-H···N7 2.30 Å | 0.188
- 5: H23-O1-C2-C3 64°; O1-C2-C3-C4 -61°; C2-C3-C4-C5 177°; C8-C9-N10-C11 48°; C9-N10-C11-C12 -93°; C3 on C4 equatorial; N10 on C9 axial; C16 on C17 equatorial; C11 on C22 equatorial; hydrogen bond N10-H···N13 2.25 Å | 0.273

CS(=O)(=O)Oc1ccc(C2CC2)cc1:

- 1: C1-S2-O5-C6 71°; S2-O5-C6-C7 72°; C8-C9-C10-C11 -147° | 0.000
- 2: C1-S2-O5-C6 71°; S2-O5-C6-C7 -111°; C8-C9-C10-C11 118° | 0.039
- 3: C1-S2-O5-C6 -70°; S2-O5-C6-C7 -71°; C8-C9-C10-C11 -49° | 0.039
- 4: C1-S2-O5-C6 180°; S2-O5-C6-C7 93°; C8-C9-C10-C11 -50° | 0.058
- 5: C1-S2-O5-C6 178°; S2-O5-C6-C7 -92°; C8-C9-C10-C11 -130° | 0.061

Nc1ccc([C@H]2C(=O)NC(=O)[C@@H]2CC(=O)O)cc1:

- 1: H19-N1-C2-C3 -157°; C4-C5-C6-C7 135°; C10-C12-C13-C14 -58°; C12-C13-C14-O15 0°; C13-C14-O16-H28 -179° | 0.000
- 2: H19-N1-C2-C3 27°; C4-C5-C6-C7 -51°; C10-C12-C13-C14 178°; C12-C13-C14-O15 110°; C13-C14-O16-H28 176° | 0.052
- 3: H19-N1-C2-C3 26°; C4-C5-C6-C7 -51°; C10-C12-C13-C14 -71°; C12-C13-C14-O15 -147°; C13-C14-O16-H28 178° | 0.087
- 4: H19-N1-C2-C3 27°; C4-C5-C6-C7 -33°; C10-C12-C13-C14 175°; C12-C13-C14-O15 -2°; C13-C14-O16-H28 180° | 0.088
- 5: H19-N1-C2-C3 -158°; C4-C5-C6-C7 -47°; C10-C12-C13-C14 -72°; C12-C13-C14-O15 -145°; C13-C14-O16-H28 178° | 0.094

C1CCC(CC[C@H]2C[C@H]3CCNC[C@H]23)CC1:

- 1: C3-C4-C5-C6 149°; C4-C5-C6-C7 66°; C5-C6-C7-C8 61°; C5 on C4 equatorial; C8 on C9 equatorial; C7 on C14 equatorial | 0.000
- 2: C3-C4-C5-C6 63°; C4-C5-C6-C7 175°; C5-C6-C7-C8 -173° | 0.072
- 3: C3-C4-C5-C6 -61°; C4-C5-C6-C7 -179°; C5-C6-C7-C8 69° | 0.121
- 4: C3-C4-C5-C6 63°; C4-C5-C6-C7 172°; C5-C6-C7-C8 -58° | 0.139